**Isomers (calculated, gas phase, 298.15 K)**

C11H15FN4O7 (±0.3 kcal/mol)

| isomer | ΔH relative to the lowest isomer listed (kcal/mol) |
| --- | --- |
| CCO[C@](O)(NC(=O)Oc1nnno1)C(=O)[C@@H]1C[C@H](CF)CO1 | 0.0 |
| CCO[C@](O)(NC(=O)Oc1nnno1)C(=O)[C@@H]1C[C@@H](CF)CO1 | 0.9 |
| CCO[C@](O)(NC(=O)Oc1nnno1)C(=O)[C@H]1C[C@H](CF)CO1 | 2.2 |
| CCO[C@](O)(NC(=O)Oc1nnno1)C(=O)[C@H]1C[C@@H](CF)CO1 | 2.4 |

C8H13O2P (±0.2 kcal/mol)

| isomer | ΔH relative to the lowest isomer listed (kcal/mol) |
| --- | --- |
| CC(=O)CC(=O)/C=C/P(C)C | 0.0 |
| CC(=O)CC(=O)/C=C\P(C)C | 1.4 |

C11H16N6O4S2 (±1 kcal/mol)

| isomer | ΔH relative to the lowest isomer listed (kcal/mol) |
| --- | --- |
| CN[C@]1(CN)C[C@@](O)(C#N)S[C@@H]1S(=O)(=O)c1cc(NO)ncn1 | 0.0 |
| O=C(CS(=O)(=O)NC1CCNCC1)c1c(S)nnnc1/C=N/O | 27.5 |
| C#CN([C@]1(C(=O)COCNC)CNCN1)S(=O)(=O)c1nncs1 | 49.4 |

C8H12O (±0.19 kcal/mol)

| isomer | ΔH relative to the lowest isomer listed (kcal/mol) |
| --- | --- |
| C#C[C@H]1CCC[C@H]1CO | 0.0 |
| C#C[C@H]1CCC[C@@H]1CO | 0.6 |